Bond lengths and angles (calculated, gas phase, atoms numbered as in the SMILES, hydrogens last):

C=C/C=C(/C(=O)N(C)C)c1ccc([N+](=O)[O-])cc1

{"bond": "C1=C2", "length_angstrom": 1.340}
{"bond": "C2-C3", "length_angstrom": 1.452}
{"bond": "C3=C4", "length_angstrom": 1.348}
{"bond": "C4-C5", "length_angstrom": 1.503}
{"bond": "C5=O6", "length_angstrom": 1.224}
{"bond": "C5-N7", "length_angstrom": 1.358}
{"bond": "N7-C8", "length_angstrom": 1.450}
{"bond": "N7-C9", "length_angstrom": 1.448}
{"bond": "C4-C10", "length_angstrom": 1.479}
{"bond": "C10:C11", "length_angstrom": 1.400}
{"bond": "C11:C12", "length_angstrom": 1.387}
{"bond": "C12:C13", "length_angstrom": 1.386}
{"bond": "C13-N14", "length_angstrom": 1.468}
{"bond": "N14=O15", "length_angstrom": 1.222}
{"bond": "N14-O16", "length_angstrom": 1.223}
{"bond": "C13:C17", "length_angstrom": 1.386}
{"bond": "C17:C18", "length_angstrom": 1.387}
{"bond": "C18:C10", "length_angstrom": 1.400}

{"angle": "C1-C2-C3", "value_degrees": 122.3}
{"angle": "C2-C3-C4", "value_degrees": 126.6}
{"angle": "C3-C4-C5", "value_degrees": 118.7}
{"angle": "C3-C4-C10", "value_degrees": 124.2}
{"angle": "C5-C4-C10", "value_degrees": 117.0}
{"angle": "C4-C5-O6", "value_degrees": 119.5}
{"angle": "C4-C5-N7", "value_degrees": 117.8}
{"angle": "O6-C5-N7", "value_degrees": 122.6}
{"angle": "C5-N7-C8", "value_degrees": 118.5}
{"angle": "C5-N7-C9", "value_degrees": 125.1}
{"angle": "C8-N7-C9", "value_degrees": 115.4}
{"angle": "C4-C10-C11", "value_degrees": 119.5}
{"angle": "C4-C10-C18", "value_degrees": 121.4}
{"angle": "C11-C10-C18", "value_degrees": 119.1}

CC(C)CC(=O)N(C)C[C@H]1CO1

{"bond": "C1-C2", "length_angstrom": 1.524}
{"bond": "C2-C3", "length_angstrom": 1.524}
{"bond": "C2-C4", "length_angstrom": 1.523}
{"bond": "C4-C5", "length_angstrom": 1.518}
{"bond": "C5=O6", "length_angstrom": 1.223}
{"bond": "C5-N7", "length_angstrom": 1.364}
{"bond": "N7-C8", "length_angstrom": 1.453}
{"bond": "N7-C9", "length_angstrom": 1.448}
{"bond": "C9-C10", "length_angstrom": 1.506}
{"bond": "C10-C11", "length_angstrom": 1.456}
{"bond": "C11-O12", "length_angstrom": 1.436}
{"bond": "O12-C10", "length_angstrom": 1.430}

{"angle": "C1-C2-C3", "value_degrees": 110.6}
{"angle": "C1-C2-C4", "value_degrees": 111.0}
{"angle": "C3-C2-C4", "value_degrees": 109.8}
{"angle": "C2-C4-C5", "value_degrees": 113.2}
{"angle": "C4-C5-O6", "value_degrees": 121.9}
{"angle": "C4-C5-N7", "value_degrees": 116.5}
{"angle": "O6-C5-N7", "value_degrees": 121.5}
{"angle": "C5-N7-C8", "value_degrees": 123.2}
{"angle": "C5-N7-C9", "value_degrees": 117.9}
{"angle": "C8-N7-C9", "value_degrees": 118.6}
{"angle": "N7-C9-C10", "value_degrees": 113.7}
{"angle": "C9-C10-C11", "value_degrees": 122.6}
{"angle": "C9-C10-O12", "value_degrees": 116.4}
{"angle": "C11-C10-O12", "value_degrees": 59.7}

OC[C@H](Br)c1ccc(Cl)cc1

{"bond": "O1-C2", "length_angstrom": 1.405}
{"bond": "C2-C3", "length_angstrom": 1.520}
{"bond": "C3-Br4", "length_angstrom": 1.970}
{"bond": "C3-C5", "length_angstrom": 1.495}
{"bond": "C5:C6", "length_angstrom": 1.392}
{"bond": "C6:C7", "length_angstrom": 1.390}
{"bond": "C7:C8", "length_angstrom": 1.387}
{"bond": "C8-Cl9", "length_angstrom": 1.729}
{"bond": "C8:C10", "length_angstrom": 1.390}
{"bond": "C10:C11", "length_angstrom": 1.387}
{"bond": "C11:C5", "length_angstrom": 1.396}

{"angle": "O1-C2-C3", "value_degrees": 113.0}
{"angle": "C2-C3-Br4", "value_degrees": 108.1}
{"angle": "C2-C3-C5", "value_degrees": 113.1}
{"angle": "Br4-C3-C5", "value_degrees": 110.8}
{"angle": "C3-C5-C6", "value_degrees": 119.5}
{"angle": "C3-C5-C11", "value_degrees": 121.5}
{"angle": "C6-C5-C11", "value_degrees": 119.0}
{"angle": "C5-C6-C7", "value_degrees": 120.9}
{"angle": "C6-C7-C8", "value_degrees": 119.0}
{"angle": "C7-C8-Cl9", "value_degrees": 119.5}
{"angle": "C7-C8-C10", "value_degrees": 121.1}
{"angle": "Cl9-C8-C10", "value_degrees": 119.4}
{"angle": "C8-C10-C11", "value_degrees": 119.2}
{"angle": "C10-C11-C5", "value_degrees": 120.7}

COc1ccc(C(C)(C)C)s1

{"bond": "C1-O2", "length_angstrom": 1.418}
{"bond": "O2-C3", "length_angstrom": 1.349}
{"bond": "C3:C4", "length_angstrom": 1.362}
{"bond": "C4:C5", "length_angstrom": 1.431}
{"bond": "C5:C6", "length_angstrom": 1.362}
{"bond": "C6-C7", "length_angstrom": 1.510}
{"bond": "C7-C8", "length_angstrom": 1.527}
{"bond": "C7-C9", "length_angstrom": 1.532}
{"bond": "C7-C10", "length_angstrom": 1.532}
{"bond": "C6:S11", "length_angstrom": 1.740}
{"bond": "S11:C3", "length_angstrom": 1.727}

{"angle": "C1-O2-C3", "value_degrees": 114.0}
{"angle": "O2-C3-C4", "value_degrees": 130.9}
{"angle": "O2-C3-S11", "value_degrees": 116.7}
{"angle": "C4-C3-S11", "value_degrees": 112.3}
{"angle": "C3-C4-C5", "value_degrees": 111.4}
{"angle": "C4-C5-C6", "value_degrees": 114.3}
{"angle": "C5-C6-C7", "value_degrees": 129.6}
{"angle": "C5-C6-S11", "value_degrees": 110.3}
{"angle": "C7-C6-S11", "value_degrees": 120.1}
{"angle": "C6-C7-C8", "value_degrees": 109.6}
{"angle": "C6-C7-C9", "value_degrees": 109.9}
{"angle": "C6-C7-C10", "value_degrees": 110.0}
{"angle": "C8-C7-C9", "value_degrees": 109.0}
{"angle": "C8-C7-C10", "value_degrees": 109.0}